Calculated acidities of ON=C(O)C[SiH3] (gas phase, 298.15 K, machine-learned potential, ±0.4 kcal/mol):

ion formed	atom	deprotonation enthalpy (kcal/mol)
[O-]C(C[SiH3])=NO	O	336.5